Distorted molecules: calculated positions (Å), displacements from the relaxed shape (Å), forces (eV/Å, ±0.009) and work on the way back, half of force times distance (eV); atoms in the order of the SMILES, hydrogens last

CS[C@H]1C(=O)N[C@@H]1P(C)C

| atom | x (Å) | y (Å) | z (Å) | dx (Å) | dy (Å) | dz (Å) | Fx (eV/Å) | Fy (eV/Å) | Fz (eV/Å) | work (eV) |
| --- | --- | --- | --- | --- | --- | --- | --- | --- | --- | --- |
| C1 | 2.033 | -0.375 | -2.479 | 0.000 | 0.000 | 0.000 | -0.016 | 0.000 | -0.007 | 0.000 |
| S2 | 1.999 | 0.850 | -1.158 | 0.000 | 0.000 | 0.000 | -0.002 | -0.026 | -0.010 | 0.000 |
| C3 | 0.302 | 0.686 | -0.622 | 0.000 | 0.000 | 0.000 | -0.196 | 0.188 | -0.443 | 0.000 |
| C4 | -0.769 | 0.491 | -1.720 | 0.000 | 0.000 | 0.000 | -2.401 | 3.382 | -5.823 | 0.000 |
| O5 | -1.198 | 1.223 | -2.885 | -0.071 | 0.122 | -0.194 | 2.552 | -4.574 | 7.076 | 1.056 |
| N6 | -1.153 | -0.699 | -1.168 | 0.000 | 0.000 | 0.000 | 0.126 | 0.922 | -0.692 | 0.000 |
| C7 | -0.191 | -0.682 | -0.060 | 0.000 | 0.000 | 0.000 | 0.023 | 0.064 | 0.007 | 0.000 |
| P8 | -0.951 | -0.827 | 1.621 | 0.000 | 0.000 | 0.000 | -0.051 | 0.010 | 0.045 | 0.000 |
| C9 | 0.538 | -0.397 | 2.603 | 0.000 | 0.000 | 0.000 | 0.035 | -0.013 | -0.046 | 0.000 |
| C10 | -1.887 | 0.747 | 1.731 | 0.000 | 0.000 | 0.000 | -0.011 | -0.019 | -0.028 | 0.000 |
| H11 | 1.339 | -0.101 | -3.270 | 0.000 | 0.000 | 0.000 | -0.017 | 0.030 | 0.018 | 0.000 |
| H12 | 1.807 | -1.372 | -2.105 | 0.000 | 0.000 | 0.000 | 0.012 | -0.005 | 0.000 | 0.000 |
| H13 | 3.047 | -0.370 | -2.871 | 0.000 | 0.000 | 0.000 | 0.018 | 0.000 | 0.008 | 0.000 |
| H14 | 0.093 | 1.539 | 0.020 | 0.000 | 0.000 | 0.000 | -0.011 | -0.014 | -0.026 | 0.000 |
| H15 | -1.879 | -1.349 | -1.423 | 0.000 | 0.000 | 0.000 | -0.023 | 0.037 | -0.057 | 0.000 |
| H16 | 0.573 | -1.459 | -0.148 | 0.000 | 0.000 | 0.000 | -0.029 | 0.009 | -0.044 | 0.000 |
| H17 | 0.260 | -0.307 | 3.652 | 0.000 | 0.000 | 0.000 | -0.017 | -0.001 | 0.004 | 0.000 |
| H18 | 0.991 | 0.540 | 2.275 | 0.000 | 0.000 | 0.000 | -0.001 | -0.002 | 0.005 | 0.000 |
| H19 | 1.276 | -1.194 | 2.519 | 0.000 | 0.000 | 0.000 | -0.001 | 0.005 | 0.005 | 0.000 |
| H20 | -2.644 | 0.779 | 0.948 | 0.000 | 0.000 | 0.000 | 0.012 | 0.013 | 0.010 | 0.000 |
| H21 | -1.257 | 1.633 | 1.659 | 0.000 | 0.000 | 0.000 | 0.002 | 0.005 | -0.001 | 0.000 |
| H22 | -2.402 | 0.769 | 2.691 | 0.000 | 0.000 | 0.000 | -0.002 | -0.009 | 0.000 | 0.000 |

Sum of the work: 1.056 eV. Energy above the relaxed shape: 1.403 eV

O=C1CC[C@H](c2ccc(F)cc2)N1

| atom | x (Å) | y (Å) | z (Å) | dx (Å) | dy (Å) | dz (Å) | Fx (eV/Å) | Fy (eV/Å) | Fz (eV/Å) | work (eV) |
| --- | --- | --- | --- | --- | --- | --- | --- | --- | --- | --- |
| O1 | -3.315 | 0.513 | 2.430 | -0.021 | 0.024 | 0.072 | -5.984 | 1.001 | 1.879 | -0.142 |
| C2 | -2.241 | 0.257 | 2.158 | -0.099 | -0.046 | 0.125 | 9.147 | -0.989 | -3.105 | 0.624 |
| C3 | -0.877 | 0.617 | 2.889 | 0.017 | 0.014 | 0.042 | -1.106 | -0.910 | 2.780 | -0.043 |
| C4 | 0.328 | 0.393 | 1.994 | 0.087 | -0.087 | 0.160 | -11.972 | 5.110 | -10.187 | 1.558 |
| C5 | -0.204 | -0.622 | 0.707 | 0.095 | -0.096 | -0.092 | -3.237 | 1.890 | 3.181 | 0.391 |
| C6 | 0.204 | -0.444 | -0.752 | -0.087 | -0.080 | -0.176 | 0.985 | -0.060 | 5.284 | 0.505 |
| C7 | -0.137 | 0.756 | -1.358 | -0.072 | 0.042 | 0.028 | 1.893 | -3.345 | -0.418 | 0.144 |
| C8 | 0.596 | 0.887 | -2.489 | 0.082 | 0.002 | 0.148 | -0.801 | 3.819 | -6.027 | 0.475 |
| C9 | 1.467 | -0.042 | -3.079 | 0.010 | -0.006 | -0.018 | -2.759 | -2.040 | 8.526 | 0.084 |
| F10 | 1.962 | 0.173 | -4.177 | -0.059 | 0.047 | 0.091 | 2.464 | 0.721 | -5.338 | 0.299 |
| C11 | 1.832 | -1.216 | -2.242 | 0.000 | -0.100 | 0.046 | -4.056 | 7.279 | -1.799 | 0.405 |
| C12 | 1.326 | -1.295 | -1.020 | 0.090 | -0.020 | 0.020 | -3.925 | 4.258 | -2.881 | 0.248 |
| N13 | -1.760 | -0.227 | 0.917 | -0.038 | 0.013 | 0.067 | 1.566 | -1.306 | -0.562 | 0.057 |
| H14 | -0.680 | -0.179 | 3.707 | 0.147 | -0.022 | 0.079 | -0.980 | 1.333 | -0.688 | 0.114 |
| H15 | -1.097 | 1.637 | 3.414 | -0.124 | 0.064 | 0.086 | 1.029 | -1.729 | -1.024 | 0.163 |
| H16 | 1.100 | 0.225 | 2.390 | -0.086 | 0.074 | 0.132 | 10.918 | -3.052 | 5.613 | 0.212 |
| H17 | 0.447 | 1.363 | 1.349 | 0.043 | -0.070 | 0.016 | 0.181 | -1.390 | 1.236 | -0.062 |
| H18 | -0.029 | -1.624 | 1.063 | 0.069 | -0.077 | -0.079 | -0.202 | -0.540 | -0.113 | -0.018 |
| H19 | -0.906 | 1.373 | -1.040 | -0.099 | -0.046 | -0.002 | -1.055 | 1.041 | 0.600 | -0.028 |
| H20 | 0.271 | 1.810 | -3.276 | 0.024 | 0.098 | 0.002 | 1.198 | -2.342 | 2.215 | 0.098 |
| H21 | 2.523 | -1.704 | -2.640 | -0.044 | 0.111 | 0.020 | 5.805 | -4.846 | -2.819 | 0.425 |
| H22 | 1.568 | -2.070 | -0.491 | 0.056 | 0.050 | -0.067 | 1.071 | -4.026 | 3.599 | 0.191 |
| H23 | -2.391 | -0.739 | 0.317 | -0.004 | -0.046 | 0.071 | -0.181 | 0.120 | 0.048 | 0.001 |

Sum of the work: 5.701 eV. Energy above the relaxed shape: 5.616 eV

COC(=O)CC(=O)C[C@H](O)F

| atom | x (Å) | y (Å) | z (Å) | dx (Å) | dy (Å) | dz (Å) | Fx (eV/Å) | Fy (eV/Å) | Fz (eV/Å) | work (eV) |
| --- | --- | --- | --- | --- | --- | --- | --- | --- | --- | --- |
| C1 | -2.099 | -0.798 | -3.086 | -0.081 | 0.208 | -0.048 | 7.110 | -9.974 | 12.018 | 1.614 |
| O2 | -1.672 | 0.098 | -2.097 | -0.081 | 0.013 | 0.111 | -0.814 | 2.443 | -2.224 | 0.075 |
| C3 | -1.021 | -0.246 | -1.024 | 0.032 | 0.040 | 0.019 | -1.629 | -8.609 | -1.487 | 0.212 |
| O4 | -0.847 | -1.463 | -0.718 | 0.063 | -0.032 | -0.020 | -0.005 | 3.005 | -0.860 | 0.040 |
| C5 | -0.699 | 0.786 | -0.212 | -0.037 | -0.130 | 0.009 | 2.674 | 9.158 | 2.423 | 0.634 |
| C6 | 0.001 | 0.516 | 1.095 | 0.063 | 0.000 | -0.009 | -6.266 | 1.910 | 0.355 | 0.199 |
| O7 | -0.576 | 0.881 | 2.136 | -0.007 | 0.004 | -0.011 | 1.579 | -0.268 | -0.860 | 0.001 |
| C8 | 1.137 | -0.208 | 1.001 | -0.073 | 0.094 | -0.099 | 5.982 | -5.508 | 4.314 | 0.691 |
| C9 | 2.269 | 0.367 | 1.961 | -0.003 | -0.002 | 0.005 | 2.319 | -0.567 | -3.550 | 0.012 |
| O10 | 2.037 | 0.546 | 3.227 | 0.108 | 0.033 | -0.042 | -4.423 | 0.935 | 1.713 | 0.259 |
| F11 | 2.488 | 1.621 | 1.321 | -0.016 | -0.003 | -0.058 | 0.324 | 0.336 | 0.132 | 0.007 |
| H12 | -2.492 | -0.588 | -3.847 | -0.037 | -0.041 | 0.068 | -5.400 | 5.111 | -10.603 | 0.365 |
| H13 | -2.752 | -1.604 | -2.600 | -0.004 | 0.009 | -0.089 | 0.353 | 1.341 | -0.344 | -0.021 |
| H14 | -1.224 | -1.600 | -3.343 | -0.058 | 0.025 | -0.035 | -1.448 | 2.274 | 0.367 | -0.064 |
| H15 | -1.532 | 1.580 | 0.065 | 0.002 | 0.035 | 0.118 | 1.329 | -1.858 | -1.035 | 0.092 |
| H16 | 0.180 | 1.517 | -0.843 | 0.108 | 0.018 | -0.061 | -2.452 | -1.887 | 1.562 | 0.197 |
| H17 | 1.577 | -0.411 | 0.060 | -0.010 | 0.025 | -0.030 | 0.083 | 0.213 | -0.971 | -0.017 |
| H18 | 1.020 | -1.287 | 1.506 | 0.036 | -0.001 | -0.006 | -0.365 | 2.084 | -1.211 | 0.004 |
| H19 | 3.285 | -0.180 | 1.861 | 0.065 | -0.019 | -0.053 | -1.801 | 0.620 | -0.099 | 0.062 |
| H20 | 1.007 | 0.837 | 3.243 | 0.015 | 0.085 | -0.061 | 2.851 | -0.757 | 0.362 | 0.022 |

Sum of the work: 4.384 eV. Energy above the relaxed shape: 4.317 eV